# Vibrations of C=C(F)C[C@H](Br)[C@@H]1CCSCCN1, C9H15BrFNS, computed (gas phase, harmonic)

Vibrational wavenumbers, cm⁻¹: 33, 51, 60, 87, 126, 142, 152, 181, 217, 255, 283, 309, 347, 383, 435, 458, 483, 512, 563, 597, 663, 680, 710, 719, 752, 769, 858, 869, 873, 907, 934, 957, 962, 982, 1016, 1052, 1073, 1100, 1113, 1175, 1190, 1204, 1218, 1238, 1246, 1268, 1293, 1306, 1337, 1339, 1349, 1376, 1382, 1392, 1408, 1423, 1456, 1468, 1470, 1485, 1489, 1507, 1730, 3022, 3029, 3031, 3041, 3048, 3063, 3078, 3079, 3095, 3108, 3111, 3136, 3178, 3280, 3549
Zero-point energy: 6.339 eV
Entropy at 298.15 K (vibrations below 60 cm^-1 counted as 60): 501.5 J/(mol K)
Rotational constants (GHz): 0.584, 0.375, 0.276